## Calculated bond lengths and angles (isolated molecules, atoms numbered as in the SMILES, hydrogens last)

### COC[SiH2]OCOC(F)(F)F

bond: length (Å)
C1-O2: 1.411
O2-C3: 1.419
C3-Si4: 1.875
Si4-O5: 1.651
O5-C6: 1.379
C6-O7: 1.438
O7-C8: 1.343
C8-F9: 1.337
C8-F10: 1.321
C8-F11: 1.333

angle: value (degrees)
C1-O2-C3: 111.7
O2-C3-Si4: 108.7
C3-Si4-O5: 110.2
Si4-O5-C6: 123.3
O5-C6-O7: 111.7
C6-O7-C8: 116.0
O7-C8-F9: 112.1
O7-C8-F10: 108.1
O7-C8-F11: 113.0
F9-C8-F10: 108.3
F9-C8-F11: 106.7
F10-C8-F11: 108.5

### COC[SiH2]OCc1ccc(F)cc1

bond: length (Å)
C1-O2: 1.411
O2-C3: 1.421
C3-Si4: 1.876
Si4-O5: 1.640
O5-C6: 1.421
C6-C7: 1.507
C7:C8: 1.394
C8:C9: 1.390
C9:C10: 1.383
C10-F11: 1.345
C10:C12: 1.382
C12:C13: 1.391
C13:C7: 1.392

angle: value (degrees)
C1-O2-C3: 111.7
O2-C3-Si4: 107.6
C3-Si4-O5: 111.5
Si4-O5-C6: 122.3
O5-C6-C7: 111.8
C6-C7-C8: 120.5
C6-C7-C13: 120.4
C8-C7-C13: 119.1
C7-C8-C9: 120.8
C8-C9-C10: 118.5
C9-C10-F11: 118.9
C9-C10-C12: 122.3
F11-C10-C12: 118.9
C10-C12-C13: 118.3

### CO[SiH2]Br

bond: length (Å)
C1-O2: 1.421
O2-Si3: 1.619
Si3-Br4: 2.213

angle: value (degrees)
C1-O2-Si3: 123.0
O2-Si3-Br4: 110.7

### CO[SiH2]C(=O)O

bond: length (Å)
C1-O2: 1.424
O2-Si3: 1.619
Si3-C4: 1.914
C4=O5: 1.208
C4-O6: 1.353

angle: value (degrees)
C1-O2-Si3: 123.5
O2-Si3-C4: 109.1
Si3-C4-O5: 124.1
Si3-C4-O6: 113.9
O5-C4-O6: 122.0